**Enthalpies of isomers, computed (isolated molecules, 298.15 K)**

C9H14O2Si (±2 kJ/mol)

isomer	enthalpy above the lowest of these (kJ/mol)
C[Si](C)(C)O/C=C\c1ccco1	0.0
COCO[SiH2]Cc1ccccc1	41.3
CCO[SiH2]c1ccc(OC)cc1	52.3
O[C@H]([SiH3])[C@H](O)Cc1ccccc1	147.9
C#CCC(=O)CC(=O)[Si](C)(C)C	214.0
[SiH3]COCOCc1ccccc1	220.1

C10H8FNO2 (±3 kJ/mol)

isomer	enthalpy above the lowest of these (kJ/mol)
O=C1C[C@H](c2ccc(F)cc2)C(=O)N1	0.0
COC(=O)c1cc2cccc(F)c2[nH]1	55.3
CC(=O)Oc1cc2cccc(F)c2[nH]1	66.9
CC(=O)Oc1cccc2cc(F)[nH]c12	70.7
N#C[C@H](Cc1ccc(F)cc1)C(=O)O	73.0
OCc1cc(-c2ccc(F)cc2)no1	242.4

C6H7F3O3 (±0.9 kJ/mol)

isomer	enthalpy above the lowest of these (kJ/mol)
O=C[C@H]1COC[C@@H]1OC(F)(F)F	0.0
O=C[C@H]1COC[C@H]1OC(F)(F)F	7.4

C7H15N (±0.8 kJ/mol)

isomer	enthalpy above the lowest of these (kJ/mol)
CCC/C=C/CCN	0.0
CCC/C=C\CCN	4.0

C11H15NS (±1 kJ/mol)

isomer	enthalpy above the lowest of these (kJ/mol)
NC[C@H]1C=CCC[C@@H]1c1cccs1	0.0
NC[C@H]1C=CCC[C@H]1c1cccs1	5.5

C11H9N3O (±3 kJ/mol)

isomer	enthalpy above the lowest of these (kJ/mol)
O=C(Nc1ccncn1)c1ccccc1	0.0
O=C(Nc1ccccc1)c1ncccn1	31.8
O=C(Nc1cccnn1)c1ccccc1	99.3
N#Cc1cc(CCO)cc2cnncc12	173.4